Calculated proton affinities of CC(=O)c1cncc(S(C)(=O)=O)c1 (isolated molecules, 298.15 K, ±2 kJ/mol)

ion formed: atom | proton affinity (kJ/mol)
CC(=O)c1c[nH+]cc(S(C)(=O)=O)c1: N | 890.1
CC(=[OH+])c1cncc(S(C)(=O)=O)c1: O | 810.6
CC(=O)c1cncc(S(C)(=O)=[OH+])c1: O | 803.1